Conformers (calculated, isolated molecules, atoms numbered as in the SMILES, hydrogens last, ±0.004 eV)

C[S@@](=O)/C=C/[C@H](O)CC#N:

{"conformer": "1", "shape": "C1-S2-C4-C5 -119°; C4-C5-C6-O7 -2°; C5-C6-O7-H17 175°; C5-C6-C8-C9 180°", "delta_e_ev": 0.000}
{"conformer": "2", "shape": "C1-S2-C4-C5 -116°; C4-C5-C6-O7 1°; C5-C6-O7-H17 -66°; C5-C6-C8-C9 66°", "delta_e_ev": 0.011}
{"conformer": "3", "shape": "C1-S2-C4-C5 -116°; C4-C5-C6-O7 18°; C5-C6-O7-H17 58°; C5-C6-C8-C9 57°", "delta_e_ev": 0.026}
{"conformer": "4", "shape": "C1-S2-C4-C5 -115°; C4-C5-C6-O7 8°; C5-C6-O7-H17 173°; C5-C6-C8-C9 59°", "delta_e_ev": 0.064}
{"conformer": "5", "shape": "C1-S2-C4-C5 -118°; C4-C5-C6-O7 6°; C5-C6-O7-H17 81°; C5-C6-C8-C9 -172°", "delta_e_ev": 0.070}

CC(=O)NCc1ccc(OC(F)(F)F)c(C(=O)CN(C)C)c1:

{"conformer": "1", "shape": "C1-C2-N4-C5 -177°; C2-N4-C5-C6 89°; N4-C5-C6-C7 -74°; C8-C9-O10-C11 36°; C9-O10-C11-F12 -78°", "delta_e_ev": 0.000}
{"conformer": "2", "shape": "C1-C2-N4-C5 -178°; C2-N4-C5-C6 92°; N4-C5-C6-C7 137°; C8-C9-O10-C11 89°; C9-O10-C11-F12 175°", "delta_e_ev": 0.070}
{"conformer": "3", "shape": "C1-C2-N4-C5 -175°; C2-N4-C5-C6 84°; N4-C5-C6-C7 -84°; C8-C9-O10-C11 -82°; C9-O10-C11-F12 66°", "delta_e_ev": 0.090}
{"conformer": "4", "shape": "C1-C2-N4-C5 -176°; C2-N4-C5-C6 87°; N4-C5-C6-C7 -75°; C8-C9-O10-C11 -24°; C9-O10-C11-F12 73°", "delta_e_ev": 0.104}
{"conformer": "5", "shape": "C1-C2-N4-C5 175°; C2-N4-C5-C6 -76°; N4-C5-C6-C7 159°; C8-C9-O10-C11 80°; C9-O10-C11-F12 174°", "delta_e_ev": 0.136}

Cc1ccc(O)nc1:

{"conformer": "1", "shape": "C4-C5-O6-H14 -180°", "delta_e_ev": 0.000}
{"conformer": "2", "shape": "C4-C5-O6-H14 0°", "delta_e_ev": 0.217}

COc1ccc(CCCN)cc1:

{"conformer": "1", "shape": "C1-O2-C3-C4 0°; C5-C6-C7-C8 112°; C6-C7-C8-C9 -58°; C7-C8-C9-N10 -61°; C8-C9-N10-H24 -168°", "delta_e_ev": 0.000}
{"conformer": "2", "shape": "C1-O2-C3-C4 1°; C5-C6-C7-C8 68°; C6-C7-C8-C9 59°; C7-C8-C9-N10 62°; C8-C9-N10-H24 -75°", "delta_e_ev": 0.006}
{"conformer": "3", "shape": "C1-O2-C3-C4 0°; C5-C6-C7-C8 104°; C6-C7-C8-C9 -62°; C7-C8-C9-N10 -63°; C8-C9-N10-H24 63°", "delta_e_ev": 0.009}
{"conformer": "4", "shape": "C1-O2-C3-C4 179°; C5-C6-C7-C8 69°; C6-C7-C8-C9 63°; C7-C8-C9-N10 179°; C8-C9-N10-H24 177°", "delta_e_ev": 0.010}
{"conformer": "5", "shape": "C1-O2-C3-C4 1°; C5-C6-C7-C8 89°; C6-C7-C8-C9 180°; C7-C8-C9-N10 180°; C8-C9-N10-H24 -57°", "delta_e_ev": 0.011}

CC(C)[C@@H](Cc1nc(N(C)C)cs1)C1CC1:

{"conformer": "1", "shape": "C1-C2-C4-C5 -65°; C2-C4-C5-C6 -57°; C4-C5-C6-N7 -57°; N7-C8-N9-C10 -174°; C2-C4-C14-C15 158°", "delta_e_ev": 0.000}
{"conformer": "2", "shape": "C1-C2-C4-C5 -61°; C2-C4-C5-C6 -53°; C4-C5-C6-N7 104°; N7-C8-N9-C10 -174°; C2-C4-C14-C15 158°", "delta_e_ev": 0.000}
{"conformer": "3", "shape": "C1-C2-C4-C5 176°; C2-C4-C5-C6 62°; C4-C5-C6-N7 -84°; N7-C8-N9-C10 -36°; C2-C4-C14-C15 165°", "delta_e_ev": 0.005}
{"conformer": "4", "shape": "C1-C2-C4-C5 -176°; C2-C4-C5-C6 -171°; C4-C5-C6-N7 63°; N7-C8-N9-C10 174°; C2-C4-C14-C15 88°", "delta_e_ev": 0.027}
{"conformer": "5", "shape": "C1-C2-C4-C5 77°; C2-C4-C5-C6 -65°; C4-C5-C6-N7 -56°; N7-C8-N9-C10 37°; C2-C4-C14-C15 151°", "delta_e_ev": 0.027}

CO[C@@]1(C#COC(F)(F)F)SCC[C@@H]1S(=O)(=O)Nc1ccno1:

{"conformer": "1", "shape": "C1-O2-C3-C4 -59°; C5-O6-C7-F8 -61°; C13-C14-S15-O16 56°; C14-S15-N18-C19 -62°; S15-N18-C19-C20 -37°", "delta_e_ev": 0.000}
{"conformer": "2", "shape": "C1-O2-C3-C4 -58°; C5-O6-C7-F8 63°; C13-C14-S15-O16 -77°; C14-S15-N18-C19 121°; S15-N18-C19-C20 -15°", "delta_e_ev": 0.059}
{"conformer": "3", "shape": "C1-O2-C3-C4 -55°; C5-O6-C7-F8 64°; C13-C14-S15-O16 -58°; C14-S15-N18-C19 -56°; S15-N18-C19-C20 167°", "delta_e_ev": 0.094}
{"conformer": "4", "shape": "C1-O2-C3-C4 -58°; C5-O6-C7-F8 -60°; C13-C14-S15-O16 -82°; C14-S15-N18-C19 -89°; S15-N18-C19-C20 -126°", "delta_e_ev": 0.158}
{"conformer": "5", "shape": "C1-O2-C3-C4 -57°; C5-O6-C7-F8 62°; C13-C14-S15-O16 172°; C14-S15-N18-C19 92°; S15-N18-C19-C20 116°", "delta_e_ev": 0.178}